## Conformers of CC(=O)[C@]1(S)C[C@]2(/C=N\O)NC[C@H]3C[C@@H](Cl)CC[C@]32O[C@H]1Br (computed, gas phase, atoms numbered as in the SMILES, hydrogens last, machine-learned potential, ±0.1 kcal/mol)

| conformer | shape | energy above the lowest (kcal/mol) |
| --- | --- | --- |
| 1 | C1-C2-C4-S5 -85°; C2-C4-S5-H26 -47°; C6-C7-C8-N9 49°; C8-N9-O10-H30 -178°; C2 on C4 axial; S5 on C4 equatorial; C8 on C7 equatorial; N11 on C7 axial; C18 on C19 axial; C13 on C19 axial; Br22 on C21 axial; C12 on C13 equatorial; Cl16 on C15 equatorial; O20 on C19 equatorial; C7 on C19 axial; hydrogen bond N11-H···O3 2.13 Å | 0.00 |
| 2 | C1-C2-C4-S5 -85°; C2-C4-S5-H26 164°; C6-C7-C8-N9 -123°; C8-N9-O10-H30 4°; C2 on C4 axial; S5 on C4 equatorial; C8 on C7 equatorial; N11 on C7 axial; C18 on C19 axial; C13 on C19 axial; Br22 on C21 axial; C12 on C13 equatorial; Cl16 on C15 equatorial; O20 on C19 equatorial; C7 on C19 axial; hydrogen bond O10-H···N11 1.73 Å; hydrogen bond N11-H···O3 2.05 Å | 0.40 |
| 3 | C1-C2-C4-S5 -87°; C2-C4-S5-H26 162°; C6-C7-C8-N9 50°; C8-N9-O10-H30 -179°; C2 on C4 axial; S5 on C4 equatorial; C8 on C7 equatorial; N11 on C7 axial; C18 on C19 axial; C13 on C19 axial; Br22 on C21 axial; C12 on C13 equatorial; Cl16 on C15 equatorial; O20 on C19 equatorial; C7 on C19 axial; hydrogen bond N11-H···O3 2.13 Å | 1.40 |
| 4 | C1-C2-C4-S5 26°; C2-C4-S5-H26 70°; C6-C7-C8-N9 -71°; C8-N9-O10-H30 179°; C2 on C4 equatorial; S5 on C4 axial; C8 on C7 axial; N11 on C7 equatorial; C18 on C19 equatorial; C13 on C19 axial; Br22 on C21 equatorial; C12 on C13 axial; Cl16 on C15 axial; O20 on C19 axial; C7 on C19 equatorial | 3.00 |
| 5 | C1-C2-C4-S5 4°; C2-C4-S5-H26 153°; C6-C7-C8-N9 -69°; C8-N9-O10-H30 -180°; C2 on C4 equatorial; S5 on C4 axial; C8 on C7 axial; N11 on C7 equatorial; C18 on C19 equatorial; C13 on C19 axial; Br22 on C21 equatorial; C12 on C13 axial; Cl16 on C15 axial; O20 on C19 axial; C7 on C19 equatorial; hydrogen bond N11-H···O10 2.23 Å | 3.48 |